Conformers of F[C@H]1CCS[C@@H](/C=C\c2ccccc2)C1 (computed, gas phase, atoms numbered as in the SMILES, hydrogens last, from a machine-learned potential, ±0.4 kJ/mol)

conformer: shape | ΔE (kJ/mol)
1: S5-C6-C7-C8 -104°; C7-C8-C9-C10 -141°; F1 on C2 equatorial; C7 on C6 equatorial | 0.00
2: S5-C6-C7-C8 93°; C7-C8-C9-C10 -53°; F1 on C2 equatorial; C7 on C6 equatorial | 15.93
3: S5-C6-C7-C8 -104°; C7-C8-C9-C10 -141° | 16.77